Computed bond dissociation enthalpy by substituent (isolated molecules, 298.15 K, from a machine-learned potential, ±0.018 eV)

substituent: molecule; product; bond dissociation enthalpy (eV)
methylthio: CCNCSC; CC[NH] + [CH2]SC; 3.312
methoxycarbonyl: CCNCC(=O)OC; CC[NH] + [CH2]C(=O)OC; 3.429
cyclopropyl: CCNCC1CC1; CC[NH] + [CH2]C1CC1; 3.474
aminomethyl: CCNCCN; CC[NH] + [CH2]CN; 3.636
bromo: CCNCBr; CC[NH] + [CH2]Br; 3.824